Calculated bond lengths and angles (gas phase, atoms numbered as in the SMILES, hydrogens last)

**CS(=O)(=O)c1ccc(S(N)(=O)=O)cc1Nc1cc(C#N)cnn1**

| bond | length (Å) |
| --- | --- |
| C1-S2 | 1.764 |
| S2=O3 | 1.443 |
| S2=O4 | 1.429 |
| S2-C5 | 1.767 |
| C5:C6 | 1.391 |
| C6:C7 | 1.386 |
| C7:C8 | 1.389 |
| C8-S9 | 1.771 |
| S9-N10 | 1.638 |
| S9=O11 | 1.426 |
| S9=O12 | 1.425 |
| C8:C13 | 1.387 |
| C13:C14 | 1.397 |
| C14-N15 | 1.393 |
| N15-C16 | 1.373 |
| C16:C17 | 1.410 |
| C17:C18 | 1.370 |
| C18-C19 | 1.433 |
| C19#N20 | 1.157 |
| C18:C21 | 1.408 |
| C21:N22 | 1.318 |
| N22:N23 | 1.337 |
| C14:C5 | 1.411 |
| N23:C16 | 1.330 |

| angle | value (degrees) |
| --- | --- |
| C1-S2-O3 | 107.4 |
| C1-S2-O4 | 108.4 |
| C1-S2-C5 | 103.1 |
| O3-S2-O4 | 119.6 |
| O3-S2-C5 | 108.5 |
| O4-S2-C5 | 108.6 |
| S2-C5-C6 | 116.6 |
| S2-C5-C14 | 121.9 |
| C6-C5-C14 | 121.5 |
| C5-C6-C7 | 120.3 |
| C6-C7-C8 | 118.0 |
| C7-C8-S9 | 119.1 |
| C7-C8-C13 | 122.8 |
| S9-C8-C13 | 118.1 |

**CCC[C@H](N)c1ccc(F)cc1**

| bond | length (Å) |
| --- | --- |
| C1-C2 | 1.522 |
| C2-C3 | 1.521 |
| C3-C4 | 1.528 |
| C4-N5 | 1.464 |
| C4-C6 | 1.509 |
| C6:C7 | 1.392 |
| C7:C8 | 1.392 |
| C8:C9 | 1.381 |
| C9-F10 | 1.345 |
| C9:C11 | 1.384 |
| C11:C12 | 1.389 |
| C12:C6 | 1.396 |

| angle | value (degrees) |
| --- | --- |
| C1-C2-C3 | 112.1 |
| C2-C3-C4 | 113.9 |
| C3-C4-N5 | 108.2 |
| C3-C4-C6 | 111.7 |
| N5-C4-C6 | 109.4 |
| C4-C6-C7 | 120.9 |
| C4-C6-C12 | 120.3 |
| C7-C6-C12 | 118.8 |
| C6-C7-C8 | 121.2 |
| C7-C8-C9 | 118.3 |
| C8-C9-F10 | 118.9 |
| C8-C9-C11 | 122.3 |
| F10-C9-C11 | 118.8 |
| C9-C11-C12 | 118.6 |